**Electron affinities of radicals (calculated, isolated molecules, 298.15 K, from a machine-learned potential, ±0.4 kcal/mol)**

radical: anion; electron affinity (kcal/mol)
NCC1=CC=C(F)[N]1: NCc1ccc(F)[n-]1; 53.1
C1CC2SC2C[N]1: C1CC2SC2C[N-]1; 24.0
[S]CCCCCl: [S-]CCCCCl; 52.2
C=COS([O])(=O)=O: C=COS(=O)(=O)[O-]; 116.9
CSC1[CH]C(=O)OC1: CSC1[CH-]C(=O)OC1; 51.5
C[CH]C(=O)S(C)=O: C[CH-]C(=O)S(C)=O; 57.4
[CH2]S(=O)C(=O)CC: [CH2-]S(=O)C(=O)CC; 47.7
C=C(C)[C](C#N)CCO: C=C(C)[C-](C#N)CCO; 41.5
C=C(C)C(C#N)CC[O]: C=C(C)C(C#N)CC[O-]; 56.9
C1[N]SC2COC12: C1[N-]SC2COC12; 25.0